Bond dissociation enthalpies of CN(C)CC(=O)OC[N+](=O)[O-], computed (gas phase, 298.15 K, some bonds left out, machine-learned potential, ±0.02 eV):

bond	radicals formed	bond dissociation enthalpy (eV)
C-N	[CH2]OC(=O)CN(C)C + O=[N+][O-]	2.563
C-N	C[N]C + [CH2]C(=O)OC[N+](=O)[O-]	3.234
C-H	CN(C)[CH]C(=O)OC[N+](=O)[O-] + hydrogen atom, [H]	3.430
C-N	methyl radical, [CH3] + C[N]CC(=O)OC[N+](=O)[O-]	3.501
C-C	[CH2]N(C)C + O=[C]OC[N+](=O)[O-]	3.804
C-H	[CH2]N(C)CC(=O)OC[N+](=O)[O-] + hydrogen atom, [H]	4.046
C-O	CN(C)C[C]=O + [O]C[N+](=O)[O-]	4.213
C-H	CN(C)CC(=O)O[CH][N+](=O)[O-] + hydrogen atom, [H]	4.305